# Isomers of C9H11NO4, computed (gas phase, 298.15 K, ±0.01 eV)

| isomer | ΔH relative to the lowest isomer listed (eV) |
| --- | --- |
| C=C(C)[C@H]1C(=O)NC(=O)[C@@H]1C(=O)OC | 0.000 |
| C=C(C)[C@H]1C(=O)NC(=O)[C@H]1C(=O)OC | 0.080 |